# Bond dissociation enthalpy by substituent, calculated (isolated molecules, 298.15 K, from a machine-learned potential, ±0.4 kcal/mol)

substituent: molecule, product, bond dissociation enthalpy (kcal/mol)
chloro: CC(=O)CC(F)Cl, CC(=O)[CH]C(F)Cl + [H], 94.5
carboxymethyl: CC(=O)CC(F)CC(=O)O, CC(=O)[CH]C(F)CC(=O)O + [H], 93.7
H: CC(=O)CCF, CC(=O)[CH]CF + [H], 93.6
methoxy: COC(F)CC(C)=O, COC(F)[CH]C(C)=O + [H], 95.9
chloromethyl: CC(=O)CC(F)CCl, CC(=O)[CH]C(F)CCl + [H], 94.5
cyclopropyl: CC(=O)CC(F)C1CC1, CC(=O)[CH]C(F)C1CC1 + [H], 93.3